Conformers (calculated, isolated molecules, atoms numbered as in the SMILES, hydrogens last, ±0.4 kJ/mol)

C=C[C@H](OC(=O)CS)c1ccc(C(F)(F)F)cc1

conformer,shape,energy above the lowest (kJ/mol)
1,C1-C2-C3-O4 1°; C2-C3-O4-C5 161°; C3-O4-C5-O6 -7°; O4-C5-C7-S8 -89°; C5-C7-S8-H25 -63°,0.00
2,C1-C2-C3-O4 0°; C2-C3-O4-C5 158°; C3-O4-C5-O6 -3°; O4-C5-C7-S8 150°; C5-C7-S8-H25 44°,1.89
3,C1-C2-C3-O4 -121°; C2-C3-O4-C5 164°; C3-O4-C5-O6 -2°; O4-C5-C7-S8 -68°; C5-C7-S8-H25 70°,3.32
4,C1-C2-C3-O4 -113°; C2-C3-O4-C5 88°; C3-O4-C5-O6 -1°; O4-C5-C7-S8 -73°; C5-C7-S8-H25 65°,4.28
5,C1-C2-C3-O4 -114°; C2-C3-O4-C5 85°; C3-O4-C5-O6 4°; O4-C5-C7-S8 -148°; C5-C7-S8-H25 -43°,4.39

C=C[C@H](OC(=O)CSC)SC

conformer,shape,energy above the lowest (kJ/mol)
1,C1-C2-C3-O4 6°; C2-C3-O4-C5 158°; C3-O4-C5-O6 -12°; O4-C5-C7-S8 -79°; C5-C7-S8-C9 -61°,0.00
2,C1-C2-C3-O4 -4°; C2-C3-O4-C5 125°; C3-O4-C5-O6 4°; O4-C5-C7-S8 86°; C5-C7-S8-C9 68°,6.51
3,C1-C2-C3-O4 -119°; C2-C3-O4-C5 83°; C3-O4-C5-O6 7°; O4-C5-C7-S8 85°; C5-C7-S8-C9 66°,11.13
4,C1-C2-C3-O4 5°; C2-C3-O4-C5 137°; C3-O4-C5-O6 1°; O4-C5-C7-S8 176°; C5-C7-S8-C9 68°,12.59
5,C1-C2-C3-O4 -130°; C2-C3-O4-C5 88°; C3-O4-C5-O6 6°; O4-C5-C7-S8 89°; C5-C7-S8-C9 69°,13.61

C=C[C@H](OC(=O)CSC)c1ccc(C)cc1

conformer,shape,energy above the lowest (kJ/mol)
1,C1-C2-C3-O4 -123°; C2-C3-O4-C5 167°; C3-O4-C5-O6 -9°; O4-C5-C7-S8 -81°; C5-C7-S8-C9 -60°,0.00
2,C1-C2-C3-O4 -4°; C2-C3-O4-C5 147°; C3-O4-C5-O6 0°; O4-C5-C7-S8 87°; C5-C7-S8-C9 69°,2.57
3,C1-C2-C3-O4 0°; C2-C3-O4-C5 149°; C3-O4-C5-O6 -7°; O4-C5-C7-S8 -99°; C5-C7-S8-C9 65°,2.86
4,C1-C2-C3-O4 -9°; C2-C3-O4-C5 148°; C3-O4-C5-O6 -2°; O4-C5-C7-S8 43°; C5-C7-S8-C9 -84°,6.87
5,C1-C2-C3-O4 -121°; C2-C3-O4-C5 163°; C3-O4-C5-O6 -4°; O4-C5-C7-S8 -71°; C5-C7-S8-C9 85°,7.66

C=C[C@H](OC(=O)C[N+](=O)[O-])C(N)=O

conformer,shape,energy above the lowest (kJ/mol)
1,C1-C2-C3-O4 -4°; C2-C3-O4-C5 145°; C3-O4-C5-O6 -5°; O4-C5-C7-N8 -28°; C5-C7-N8-O9 119°; hydrogen bond N12-H···O10 2.24 Å,0.00
2,C1-C2-C3-O4 -4°; C2-C3-O4-C5 150°; C3-O4-C5-O6 0°; O4-C5-C7-N8 -75°; C5-C7-N8-O9 179°; hydrogen bond N12-H···O10 2.10 Å,2.56
3,C1-C2-C3-O4 -130°; C2-C3-O4-C5 153°; C3-O4-C5-O6 -5°; O4-C5-C7-N8 -36°; C5-C7-N8-O9 128°; hydrogen bond N12-H···O10 2.19 Å,3.90
4,C1-C2-C3-O4 -123°; C2-C3-O4-C5 176°; C3-O4-C5-O6 -8°; O4-C5-C7-N8 163°; C5-C7-N8-O9 105°,10.28

C=C[C@H](OC(=O)C[N+](=O)[O-])Oc1ccccc1

conformer,shape,energy above the lowest (kJ/mol)
1,C1-C2-C3-O4 -107°; C2-C3-O4-C5 89°; C3-O4-C5-O6 -3°; O4-C5-C7-N8 -52°; C5-C7-N8-O9 -50°,0.00
2,C1-C2-C3-O4 -112°; C2-C3-O4-C5 104°; C3-O4-C5-O6 5°; O4-C5-C7-N8 43°; C5-C7-N8-O9 -123°,1.04
3,C1-C2-C3-O4 124°; C2-C3-O4-C5 108°; C3-O4-C5-O6 -5°; O4-C5-C7-N8 180°; C5-C7-N8-O9 -90°,1.14
4,C1-C2-C3-O4 -12°; C2-C3-O4-C5 110°; C3-O4-C5-O6 -5°; O4-C5-C7-N8 174°; C5-C7-N8-O9 93°,2.53
5,C1-C2-C3-O4 -13°; C2-C3-O4-C5 110°; C3-O4-C5-O6 -5°; O4-C5-C7-N8 178°; C5-C7-N8-O9 -89°,2.56

C=C[C@H](OC(=O)C[N+](=O)[O-])c1ccc(C)cc1

conformer,shape,energy above the lowest (kJ/mol)
1,C1-C2-C3-O4 -1°; C2-C3-O4-C5 153°; C3-O4-C5-O6 -2°; O4-C5-C7-N8 3°; C5-C7-N8-O9 -94°,0.00
2,C1-C2-C3-O4 -123°; C2-C3-O4-C5 161°; C3-O4-C5-O6 -7°; O4-C5-C7-N8 -22°; C5-C7-N8-O9 -72°,2.53
3,C1-C2-C3-O4 0°; C2-C3-O4-C5 154°; C3-O4-C5-O6 -4°; O4-C5-C7-N8 173°; C5-C7-N8-O9 96°,2.80
4,C1-C2-C3-O4 -120°; C2-C3-O4-C5 158°; C3-O4-C5-O6 -3°; O4-C5-C7-N8 177°; C5-C7-N8-O9 -86°,4.79
5,C1-C2-C3-O4 -113°; C2-C3-O4-C5 84°; C3-O4-C5-O6 3°; O4-C5-C7-N8 177°; C5-C7-N8-O9 -87°,5.23